Relaxed molecules, calculated positions (Å). Atoms in the order of the SMILES, hydrogens last

CC(C)(C)/C=C\C=C\c1ccc(F)cc1

atom	x (Å)	y (Å)	z (Å)
C1	0.512	-3.948	1.949
C2	0.414	-2.529	1.384
C3	-0.331	-1.660	2.403
C4	1.836	-1.998	1.176
C5	-0.343	-2.600	0.072
C6	-0.674	-1.606	-0.773
C7	-0.387	-0.191	-0.652
C8	-0.797	0.700	-1.574
C9	-0.567	2.144	-1.560
C10	-1.150	2.929	-2.560
C11	-0.976	4.307	-2.599
C12	-0.202	4.898	-1.620
F13	-0.021	6.228	-1.643
C14	0.400	4.160	-0.613
C15	0.213	2.786	-0.590
H16	1.032	-4.607	1.253
H17	-0.481	-4.360	2.132
H18	1.060	-3.947	2.892
H19	-0.425	-0.628	2.072
H20	0.204	-1.663	3.356
H21	-1.335	-2.047	2.574
H22	2.381	-2.629	0.474
H23	1.841	-0.983	0.783
H24	2.375	-1.999	2.125
H25	-0.667	-3.594	-0.219
H26	-1.230	-1.882	-1.664
H27	0.171	0.152	0.208
H28	-1.366	0.328	-2.421
H29	-1.755	2.450	-3.319
H30	-1.427	4.916	-3.368
H31	1.002	4.661	0.130
H32	0.687	2.211	0.192

COC(=O)/C=N\C(=O)C[SiH3]

atom	x (Å)	y (Å)	z (Å)
C1	-1.220	2.971	1.093
O2	-1.104	2.363	-0.203
C3	-0.666	1.106	-0.183
O4	-0.359	0.495	0.807
C5	-0.593	0.550	-1.578
N6	-0.510	-0.684	-1.836
C7	-0.578	-1.688	-0.831
O8	-1.640	-2.017	-0.369
C9	0.726	-2.371	-0.567
Si10	1.880	-1.524	0.662
H11	-1.905	2.397	1.711
H12	-0.246	3.009	1.572
H13	-1.602	3.968	0.912
H14	-0.618	1.268	-2.391
H15	1.278	-2.467	-1.504
H16	0.506	-3.368	-0.187
H17	2.276	-0.191	0.172
H18	3.089	-2.371	0.718
H19	1.288	-1.442	2.003